# Computed tautomers (gas phase, 298.15 K, from a machine-learned potential, ±0.6 kcal/mol)

tautomer A	tautomer B	ΔH (A to B) (kcal/mol)	ΔG (A to B) (kcal/mol)	B at equilibrium (%)
N#Cc1ccc(CC(=O)CCO)cc1	N#Cc1ccc(CC(O)=CCO)cc1	9.9	9.4	<1
N#Cc1ccc(CC(=O)CCO)cc1	N#Cc1ccc(C=C(O)CCO)cc1	5.8	6.2	<1
CC(C)CCC(C)C(=O)O	CC(CCC(C)C)=C(O)O	25.2	24.8	<1